**Computed proton affinities (gas phase, 298.15 K, machine-learned potential, ±0.5 kcal/mol)**

O=C(O)c1cc(Cc2ccccc2)[nH]n1

ion formed: atom, proton affinity (kcal/mol)
- O=C(O)c1cc(Cc2ccccc2)[nH][nH+]1: N, 218.4
- OC(=[OH+])c1cc(Cc2ccccc2)[nH]n1: O, 208.5
- O=C([OH2+])c1cc(Cc2ccccc2)[nH]n1: O, 188.8

O=C(O)c1cc(Cl)n[nH]1

- O=C(O)c1cc(Cl)[nH+][nH]1: N, 203.4
- OC(=[OH+])c1cc(Cl)n[nH]1: O, 185.2

O=C(O)c1cc(F)[nH]n1

- O=C(O)c1cc(F)[nH][nH+]1: N, 204.8
- OC(=[OH+])c1cc(F)[nH]n1: O, 199.0
- O=C([OH2+])c1cc(F)[nH]n1: O, 178.8

O=C(O)c1cc(S)[nH]n1

- O=C(O)c1cc(S)[nH][nH+]1: N, 209.4
- OC(=[OH+])c1cc(S)[nH]n1: O, 202.0
- O=C([OH2+])c1cc(S)[nH]n1: O, 181.9
- O=C(O)c1cc([SH2+])[nH]n1: S, 171.2

O=C(O)c1cc([N+](=O)[O-])[nH]n1

- O=C(O)c1cc([N+](=O)[O-])[nH][nH+]1: N, 195.5
- O=[N+]([O-])c1cc(C(O)=[OH+])n[nH]1: O, 192.5
- O=C([OH2+])c1cc([N+](=O)[O-])[nH]n1: O, 172.1

O=Cc1cc(Br)n[nH]1

- O=Cc1cc(Br)[nH+][nH]1: N, 202.8
- [OH+]=Cc1cc(Br)n[nH]1: O, 189.7